## Calculated geometry (gas phase, Å, at the energy minimum)

### C=Cc1nc(C=O)cc(C(=O)O)n1, C8H6N2O3

19
C=Cc1nc(C=O)cc(C(=O)O)n1
C -1.5787 -2.6929 -1.2773
C -1.6886 -1.7180 -0.3729
C -0.6607 -0.6938 -0.1651
N 0.4490 -0.7255 -0.9155
C 1.3563 0.2206 -0.6934
C 2.5811 0.1538 -1.5511
O 3.4874 0.9420 -1.4538
C 1.1994 1.2158 0.2660
C 0.0198 1.1604 0.9834
C -0.2897 2.1768 2.0536
O 0.4613 3.0689 2.3301
O -1.4650 1.9877 2.6527
N -0.9076 0.2223 0.7801
H -2.3617 -3.4262 -1.3943
H -0.7053 -2.7659 -1.9085
H -2.5570 -1.6335 0.2646
H 2.5826 -0.6742 -2.2759
H 1.9433 1.9779 0.4374
H -1.8661 1.2038 2.2399

Rotational constants (GHz): 0.905, 0.702, 0.395

### C=Cc1nc(N)cc(C(C)C)n1, C9H13N3

25
C=Cc1nc(N)cc(C(C)C)n1
C -2.2535 1.2744 -3.0835
C -1.5274 1.4592 -1.9794
C -0.8792 0.3695 -1.2334
N -1.0113 -0.8778 -1.7067
C -0.4219 -1.8420 -1.0083
N -0.5947 -3.1218 -1.4567
C 0.3065 -1.5678 0.1596
C 0.3865 -0.2500 0.5559
C 1.1411 0.1635 1.7918
C 0.1969 0.8282 2.7908
C 2.2878 1.1017 1.4235
N -0.2099 0.7349 -0.1415
H -2.7112 2.1097 -3.5919
H -2.3969 0.2824 -3.4865
H -1.3756 2.4440 -1.5605
H -0.9354 -3.2047 -2.3981
H 0.0630 -3.8172 -1.1583
H 0.7795 -2.3562 0.7277
H 1.5542 -0.7418 2.2431
H -0.2325 1.7271 2.3516
H 0.7389 1.1051 3.6948
H -0.6185 0.1612 3.0692
H 2.9845 0.6248 0.7343
H 2.8362 1.3969 2.3177
H 1.8930 1.9967 0.9450

Rotational constants (GHz): 1.290, 0.696, 0.500

### CC(=O)Nc1cc(NC(C)=O)nc(NC(C)=O)n1, C10H13N5O3

31
CC(=O)Nc1cc(NC(C)=O)nc(NC(C)=O)n1
C 2.3443 3.9329 -0.2714
C 2.0426 2.5160 0.1481
O 2.8130 1.8413 0.7915
N 0.8182 2.0573 -0.2998
C 0.2521 0.8018 -0.1443
C 0.8814 -0.2583 0.4937
C 0.1297 -1.4301 0.5343
N 0.5641 -2.6046 1.1256
C 1.7715 -2.8661 1.7456
C 1.8577 -4.2519 2.3343
O 2.6660 -2.0569 1.8334
N -1.0926 -1.5427 0.0092
C -1.5754 -0.4461 -0.5758
N -2.8422 -0.6212 -1.1015
C -3.7062 0.2146 -1.7962
C -3.2989 1.6275 -2.0915
O -4.7768 -0.2400 -2.1422
N -0.9725 0.7282 -0.6846
H 2.8204 3.9139 -1.2514
H 3.0390 4.3639 0.4414
H 1.4486 4.5477 -0.3350
H 0.2281 2.6965 -0.8055
H 1.8626 -0.1820 0.9202
H -0.1161 -3.3450 1.0779
H 2.9023 -4.5386 2.3903
H 1.4494 -4.2293 3.3442
H 1.3017 -4.9854 1.7540
H -3.2159 -1.5473 -0.9619
H -2.3809 1.6486 -2.6730
H -3.1017 2.1681 -1.1693
H -4.1136 2.0872 -2.6403

Rotational constants (GHz): 0.434, 0.289, 0.174

### CC(=O)Nc1cc(S(C)(=O)=O)nc(C2CC2)n1, C10H13N3O3S

30
CC(=O)Nc1cc(S(C)(=O)=O)nc(C2CC2)n1
C -0.0509 -5.1180 0.3344
C 0.5609 -3.7558 0.1337
O 1.7515 -3.5681 0.0325
N -0.3712 -2.7339 0.1013
C -0.1489 -1.3751 -0.0258
C 1.1152 -0.7895 -0.1486
C 1.0851 0.5838 -0.2715
S 2.6217 1.4638 -0.5379
C 2.4767 2.8377 0.5557
O 3.6822 0.6157 -0.0841
O 2.6087 1.9522 -1.8829
N -0.0082 1.3373 -0.2579
C -1.1597 0.6703 -0.1247
C -2.4083 1.4496 -0.1011
C -2.4018 2.8120 0.5543
C -2.4895 2.7111 -0.9294
N -1.2729 -0.6555 -0.0145
H -0.3354 -5.2337 1.3800
H 0.6889 -5.8699 0.0845
H -0.9402 -5.2536 -0.2786
H -1.3467 -2.9698 0.1848
H 2.0301 -1.3553 -0.1462
H 2.4271 2.4719 1.5772
H 3.3803 3.4234 0.4011
H 1.5913 3.4045 0.2874
H -3.2984 0.8491 -0.0052
H -3.2863 3.0878 1.1067
H -1.4602 3.1296 0.9749
H -1.6057 2.9601 -1.4960
H -3.4355 2.9185 -1.4042

Rotational constants (GHz): 0.495, 0.325, 0.208

### CC(=O)Nc1nc(C)cc(CN)n1, C8H12N4O

25
CC(=O)Nc1nc(C)cc(CN)n1
C 1.7640 -2.4526 -2.1571
C 0.3612 -2.2162 -2.6300
O -0.0955 -2.7610 -3.6143
N -0.4659 -1.3501 -1.9284
C -0.2797 -0.5665 -0.8042
N 0.8986 -0.5624 -0.1901
C 0.9985 0.2271 0.8866
C 2.3177 0.2217 1.5915
C -0.0694 0.9949 1.3311
C -1.2535 0.9122 0.6087
C -2.4925 1.6782 0.9872
N -2.2172 2.7218 1.9651
N -1.3678 0.1338 -0.4663
H 1.7646 -2.8504 -1.1453
H 2.3220 -1.5208 -2.1231
H 2.2203 -3.1540 -2.8471
H -1.3891 -1.2738 -2.3267
H 2.4032 1.0608 2.2772
H 3.1260 0.2579 0.8647
H 2.4274 -0.7025 2.1591
H 0.0005 1.6279 2.2008
H -3.1893 0.9654 1.4312
H -2.9520 2.0279 0.0586
H -1.7505 3.5033 1.5244
H -3.0817 3.0774 2.3465

Rotational constants (GHz): 1.446, 0.461, 0.353